# Geometry, calculated (gas phase, Å, at the energy minimum)

## Cc1cccc([Si@@](C)(CN)CO)c1, C10H17NOSi

30
Cc1cccc([Si@@](C)(CN)CO)c1
C -3.819 0.557 -1.747
C -2.381 0.921 -1.504
C -1.807 2.027 -2.127
C -0.485 2.378 -1.875
C 0.279 1.623 -0.995
C -0.264 0.502 -0.352
Si 0.776 -0.500 0.831
C -0.208 -1.891 1.589
C 2.263 -1.193 -0.101
N 3.198 -1.847 0.840
C 1.482 0.601 2.188
O 2.395 -0.108 3.031
C -1.596 0.173 -0.626
H -3.971 -0.517 -1.662
H -4.142 0.871 -2.738
H -4.469 1.042 -1.017
H -2.399 2.615 -2.818
H -0.054 3.239 -2.367
H 1.307 1.913 -0.808
H -1.083 -1.505 2.115
H 0.400 -2.421 2.324
H -0.550 -2.608 0.842
H 1.953 -1.837 -0.932
H 2.784 -0.342 -0.549
H 4.055 -2.108 0.372
H 2.793 -2.705 1.192
H 1.959 1.491 1.756
H 0.677 0.971 2.827
H 2.950 -0.652 2.454
H -2.043 -0.689 -0.144

Rotational constants (GHz): 1.321, 0.369, 0.346

## Cc1cccc2c(C(N)=O)cc(N(CCl)CC(F)F)cc12, C15H15ClF2N2O

36
Cc1cccc2c(C(N)=O)cc(N(CCl)CC(F)F)cc12
C -0.042 1.133 3.340
C 1.050 1.150 2.309
C 2.296 1.633 2.622
C 3.339 1.654 1.672
C 3.132 1.193 0.400
C 1.860 0.687 0.028
C 1.584 0.165 -1.268
C 2.640 0.144 -2.334
N 2.662 -0.992 -3.088
O 3.396 1.074 -2.544
C 0.343 -0.336 -1.582
C -0.707 -0.343 -0.635
N -1.977 -0.830 -0.988
C -2.236 -1.254 -2.299
Cl -1.543 -2.920 -2.690
C -2.838 -1.375 0.041
C -3.920 -0.394 0.427
F -4.759 -0.205 -0.627
F -4.655 -0.915 1.441
C -0.458 0.150 0.628
C 0.812 0.659 0.989
H -0.403 0.120 3.525
H -0.898 1.735 3.027
H 0.322 1.536 4.282
H 2.481 2.005 3.621
H 4.308 2.041 1.954
H 3.919 1.228 -0.335
H 2.191 -1.822 -2.783
H 3.393 -1.071 -3.771
H 0.184 -0.737 -2.571
H -3.300 -1.360 -2.460
H -1.802 -0.588 -3.034
H -2.262 -1.636 0.927
H -3.319 -2.284 -0.322
H -3.545 0.582 0.731
H -1.245 0.173 1.367

Rotational constants (GHz): 0.346, 0.202, 0.135